**Conformers, computed (isolated molecules, atoms numbered as in the SMILES, hydrogens last, machine-learned potential, ±0.4 kJ/mol)**

COC(=O)[C@@H](C1CCC1)[C@@H](C#N)CCOC(C)(C)C[Si](C)(C)C

| conformer | shape | energy above the lowest (kJ/mol) |
| --- | --- | --- |
| 1 | C1-O2-C3-O4 1°; O2-C3-C5-C6 74°; C3-C5-C6-C7 -72°; C3-C5-C10-C11 -72°; C5-C10-C13-C14 57° | 0.00 |
| 2 | C1-O2-C3-O4 3°; O2-C3-C5-C6 -84°; C3-C5-C6-C7 71°; C3-C5-C10-C11 52°; C5-C10-C13-C14 -179° | 0.92 |
| 3 | C1-O2-C3-O4 1°; O2-C3-C5-C6 94°; C3-C5-C6-C7 -57°; C3-C5-C10-C11 -69°; C5-C10-C13-C14 177° | 2.78 |
| 4 | C1-O2-C3-O4 0°; O2-C3-C5-C6 -28°; C3-C5-C6-C7 -163°; C3-C5-C10-C11 157°; C5-C10-C13-C14 169° | 6.31 |
| 5 | C1-O2-C3-O4 -1°; O2-C3-C5-C6 109°; C3-C5-C6-C7 -56°; C3-C5-C10-C11 55°; C5-C10-C13-C14 176° | 9.07 |

COC(=O)[C@@H](C1CCC1)[C@H](C#N)CCOC(C)(C)C[Si](C)(C)C

| conformer | shape | energy above the lowest (kJ/mol) |
| --- | --- | --- |
| 1 | C1-O2-C3-O4 3°; O2-C3-C5-C6 103°; C3-C5-C6-C7 -163°; C3-C5-C10-C11 -180°; C5-C10-C13-C14 57° | 0.00 |
| 2 | C1-O2-C3-O4 1°; O2-C3-C5-C6 99°; C3-C5-C6-C7 -44°; C3-C5-C10-C11 -174°; C5-C10-C13-C14 -176° | 1.36 |
| 3 | C1-O2-C3-O4 2°; O2-C3-C5-C6 96°; C3-C5-C6-C7 -161°; C3-C5-C10-C11 -173°; C5-C10-C13-C14 -151° | 6.57 |
| 4 | C1-O2-C3-O4 2°; O2-C3-C5-C6 97°; C3-C5-C6-C7 -45°; C3-C5-C10-C11 -177°; C5-C10-C13-C14 44° | 6.86 |
| 5 | C1-O2-C3-O4 -2°; O2-C3-C5-C6 155°; C3-C5-C6-C7 59°; C3-C5-C10-C11 79°; C5-C10-C13-C14 -173° | 11.71 |

NS(=O)(=O)[C@@H]1Cc2[nH]ncc2[C@@H](Sc2nc[nH]n2)S1

| conformer | shape | energy above the lowest (kJ/mol) |
| --- | --- | --- |
| 1 | H20-N1-S2-O3 -177°; N1-S2-C5-C6 -171°; C11-C12-S13-C14 -173°; C12-S13-C14-N15 32° | 0.00 |
| 2 | H20-N1-S2-O3 -176°; N1-S2-C5-C6 -171°; C11-C12-S13-C14 -167°; C12-S13-C14-N15 -170° | 1.48 |
| 3 | H20-N1-S2-O3 33°; N1-S2-C5-C6 171°; C11-C12-S13-C14 -159°; C12-S13-C14-N15 1° | 6.18 |
| 4 | H20-N1-S2-O3 -12°; N1-S2-C5-C6 67°; C11-C12-S13-C14 -172°; C12-S13-C14-N15 25° | 6.34 |
| 5 | H20-N1-S2-O3 7°; N1-S2-C5-C6 -167°; C11-C12-S13-C14 13°; C12-S13-C14-N15 71° | 10.06 |

NS(=O)(=O)[C@@H]1Cc2[nH]ncc2[C@H](Sc2nc[nH]n2)S1

| conformer | shape | energy above the lowest (kJ/mol) |
| --- | --- | --- |
| 1 | H20-N1-S2-O3 -44°; N1-S2-C5-C6 169°; C11-C12-S13-C14 -54°; C12-S13-C14-N15 97°; hydrogen bond N1-H···N18 2.08 Å | 0.00 |
| 2 | H20-N1-S2-O3 48°; N1-S2-C5-C6 161°; C11-C12-S13-C14 175°; C12-S13-C14-N15 -49° | 0.32 |
| 3 | H20-N1-S2-O3 -107°; N1-S2-C5-C6 169°; C11-C12-S13-C14 162°; C12-S13-C14-N15 172° | 4.44 |
| 4 | H20-N1-S2-O3 159°; N1-S2-C5-C6 172°; C11-C12-S13-C14 -53°; C12-S13-C14-N15 91°; hydrogen bond N1-H···N18 2.17 Å | 7.53 |
| 5 | H20-N1-S2-O3 178°; N1-S2-C5-C6 73°; C11-C12-S13-C14 70°; C12-S13-C14-N15 36° | 9.19 |